## Molecules in contact, computed (gas phase, best geometry found, against the relaxed molecules far apart, machine-learned potential, ±0.4 kJ/mol)

{"pair": "PCBr with CNC(C)=O", "binding_energy_kj_per_mol": 24.4, "closest_contact": "H···O 2.28 Å"}
{"pair": "CN(C)C=S with CC#N", "binding_energy_kj_per_mol": 31.6, "closest_contact": "H···N 2.65 Å"}
{"pair": "CCN1CC1 with CC#N", "binding_energy_kj_per_mol": 21.2, "closest_contact": "N···H 2.46 Å"}
{"pair": "C=C(C)/C=N/O with C#N", "binding_energy_kj_per_mol": 21.3, "closest_contact": "N···H 2.13 Å"}
{"pair": "C=C(C)C(Cl)Cl with OC=O", "binding_energy_kj_per_mol": 19.2, "closest_contact": "Cl···H 2.47 Å"}
{"pair": "COC(=O)CN with CC=O", "binding_energy_kj_per_mol": 19.3, "closest_contact": "H···O 2.11 Å"}
{"pair": "N=C(N)CCO with ClC(Cl)Cl", "binding_energy_kj_per_mol": 22.8, "closest_contact": "N···H 2.08 Å"}
{"pair": "[Cl-] with CN", "binding_energy_kj_per_mol": 42.2, "closest_contact": "Cl···H 2.34 Å"}